**Computed proton affinity by substituent (gas phase, 298.15 K, ±0.5 kcal/mol)**

substituent: molecule | product | proton affinity (kcal/mol)
nitro: CC(C)(C)C(O)C(=O)OC[N+](=O)[O-] | CC(C)(C)C(O)C(=[OH+])OC[N+](=O)[O-] | 193.0
cyano: CC(C)(C)C(O)C(=O)OCC#N | CC(C)(C)C(O)C(=[OH+])OCC#N | 195.3
trifluoromethyl: CC(C)(C)C(O)C(=O)OCC(F)(F)F | CC(C)(C)C(O)C(=[OH+])OCC(F)(F)F | 197.3
fluoro: CC(C)(C)C(O)C(=O)OCF | CC(C)(C)C(O)C(=[OH+])OCF | 198.2
chloro: CC(C)(C)C(O)C(=O)OCCl | CC(C)(C)C(O)C(=[OH+])OCCl | 198.9
ethyl: CCCOC(=O)C(O)C(C)(C)C | CCCOC(=[OH+])C(O)C(C)(C)C | 199.8
methoxycarbonyl: COC(=O)COC(=O)C(O)C(C)(C)C | COC(=O)COC(=[OH+])C(O)C(C)(C)C | 201.9
formyl: CC(C)(C)C(O)C(=O)OCC=O | CC(C)(C)C(O)C(=[OH+])OCC=O | 202.9
mercapto: CC(C)(C)C(O)C(=O)OCS | CC(C)(C)C(O)C(=[OH+])OCS | 203.0
carboxy: CC(C)(C)C(O)C(=O)OCC(=O)O | CC(C)(C)C(O)C(=[OH+])OCC(=O)O | 203.0
methoxy: COCOC(=O)C(O)C(C)(C)C | COCOC(=[OH+])C(O)C(C)(C)C | 203.6
ethynyl: C#CCOC(=O)C(O)C(C)(C)C | C#CCOC(=[OH+])C(O)C(C)(C)C | 204.0
acetoxy: CC(=O)OCOC(=O)C(O)C(C)(C)C | CC(=O)OCOC(=[OH+])C(O)C(C)(C)C | 204.7
hydroxymethyl: CC(C)(C)C(O)C(=O)OCCO | CC(C)(C)C(O)C(=[OH+])OCCO | 206.1
carbamoyl: CC(C)(C)C(O)C(=O)OCC(N)=O | CC(C)(C)C(O)C(=[OH+])OCC(N)=O | 206.7
acetyl: CC(=O)COC(=O)C(O)C(C)(C)C | CC(=O)COC(=[OH+])C(O)C(C)(C)C | 206.8
methylthio: CSCOC(=O)C(O)C(C)(C)C | CSCOC(=[OH+])C(O)C(C)(C)C | 207.3
isopropyl: CC(C)COC(=O)C(O)C(C)(C)C | CC(C)COC(=[OH+])C(O)C(C)(C)C | 207.9
cyclopropyl: CC(C)(C)C(O)C(=O)OCC1CC1 | CC(C)(C)C(O)C(=[OH+])OCC1CC1 | 208.0
benzyl: CC(C)(C)C(O)C(=O)OCCc1ccccc1 | CC(C)(C)C(O)C(=[OH+])OCCc1ccccc1 | 208.5